## Bond dissociation enthalpy by substituent, calculated (gas phase, 298.15 K, ±0.5 kcal/mol)

| substituent | molecule | product | bond dissociation enthalpy (kcal/mol) |
| --- | --- | --- | --- |
| vinyl | C=CCNC(=O)NCO | [CH2]C=C + [NH]C(=O)NCO | 77.3 |
| ethynyl | C#CCNC(=O)NCO | C#C[CH2] + [NH]C(=O)NCO | 78.6 |
| phenyl | O=C(NCO)NCc1ccccc1 | [NH]C(=O)NCO + [CH2]c1ccccc1 | 80.0 |
| formyl | O=CCNC(=O)NCO | [CH2]C=O + [NH]C(=O)NCO | 85.9 |
| mercapto | O=C(NCO)NCS | [NH]C(=O)NCO + [CH2]S | 87.2 |
| carboxy | O=C(O)CNC(=O)NCO | [CH2]C(=O)O + [NH]C(=O)NCO | 87.7 |
| dimethylamino | CN(C)CNC(=O)NCO | [CH2]N(C)C + [NH]C(=O)NCO | 88.5 |
| carbamoyl | NC(=O)CNC(=O)NCO | [CH2]C(N)=O + [NH]C(=O)NCO | 90.4 |
| H | CNC(=O)NCO | [CH3] + [NH]C(=O)NCO | 90.9 |
| acetamido | CC(=O)NCNC(=O)NCO | [CH2]NC(C)=O + [NH]C(=O)NCO | 91.0 |
| chloro | O=C(NCO)NCCl | [NH]C(=O)NCO + [CH2]Cl | 91.5 |
| ethyl | CCCNC(=O)NCO | [CH2]CC + [NH]C(=O)NCO | 92.0 |
| bromo | O=C(NCO)NCBr | [NH]C(=O)NCO + [CH2]Br | 92.3 |
| isopropyl | CC(C)CNC(=O)NCO | [CH2]C(C)C + [NH]C(=O)NCO | 92.7 |
| trifluoromethyl | O=C(NCO)NCC(F)(F)F | [NH]C(=O)NCO + [CH2]C(F)(F)F | 93.1 |
| tert-butyl | CC(C)(C)CNC(=O)NCO | [CH2]C(C)(C)C + [NH]C(=O)NCO | 93.5 |
| hydroxymethyl | O=C(NCO)NCCO | [NH]C(=O)NCO + [CH2]CO | 94.0 |
| benzyl | O=C(NCO)NCCc1ccccc1 | [NH]C(=O)NCO + [CH2]Cc1ccccc1 | 94.5 |
| hydroxy | O=C(NCO)NCO | [NH]C(=O)NCO + [CH2]O | 95.2 |
| methylsulfonyl | CS(=O)(=O)CNC(=O)NCO | [CH2]S(C)(=O)=O + [NH]C(=O)NCO | 96.1 |

| substituent | molecule | product | bond dissociation enthalpy (kcal/mol) |
| --- | --- | --- | --- |
| cyclobutyl | C#CCOC(=O)CC1CCC1 | C#C[CH]OC(=O)CC1CCC1 + [H] | 87.3 |
| isopropyl | C#CCOC(=O)CC(C)C | C#C[CH]OC(=O)CC(C)C + [H] | 87.4 |
| ethyl | C#CCOC(=O)CCC | C#C[CH]OC(=O)CCC + [H] | 87.4 |
| aminomethyl | C#CCOC(=O)CCN | C#C[CH]OC(=O)CCN + [H] | 87.5 |
| vinyl | C#CCOC(=O)CC=C | C#C[CH]OC(=O)CC=C + [H] | 87.5 |
| phenyl | C#CCOC(=O)Cc1ccccc1 | C#C[CH]OC(=O)Cc1ccccc1 + [H] | 87.6 |
| benzyl | C#CCOC(=O)CCc1ccccc1 | C#C[CH]OC(=O)CCc1ccccc1 + [H] | 87.6 |
| ethynyl | C#CCOC(=O)CC#C | C#C[CH]OC(=O)CC#C + [H] | 87.7 |
| hydroxymethyl | C#CCOC(=O)CCO | C#C[CH]OC(=O)CCO + [H] | 87.7 |
| bromo | C#CCOC(=O)CBr | C#C[CH]OC(=O)CBr + [H] | 87.8 |
| acetoxy | C#CCOC(=O)COC(C)=O | C#C[CH]OC(=O)COC(C)=O + [H] | 87.9 |
| formyl | C#CCOC(=O)CC=O | C#C[CH]OC(=O)CC=O + [H] | 87.9 |
| hydroxy | C#CCOC(=O)CO | C#C[CH]OC(=O)CO + [H] | 87.9 |
| nitrosooxy | C#CCOC(=O)CON=O | C#C[CH]OC(=O)CON=O + [H] | 87.9 |
| trifluoromethyl | C#CCOC(=O)CC(F)(F)F | C#C[CH]OC(=O)CC(F)(F)F + [H] | 88.0 |
| carbamoyl | C#CCOC(=O)CC(N)=O | C#C[CH]OC(=O)CC(N)=O + [H] | 88.1 |
| nitrooxy | C#CCOC(=O)CO[N+](=O)[O-] | C#C[CH]OC(=O)CO[N+](=O)[O-] + [H] | 88.2 |
| methylsulfonyloxy | C#CCOC(=O)COS(C)(=O)=O | C#C[CH]OC(=O)COS(C)(=O)=O + [H] | 88.2 |
| methylsulfonyl | C#CCOC(=O)CS(C)(=O)=O | C#C[CH]OC(=O)CS(C)(=O)=O + [H] | 88.4 |
| nitro | C#CCOC(=O)C[N+](=O)[O-] | C#C[CH]OC(=O)C[N+](=O)[O-] + [H] | 88.4 |

| substituent | molecule | product | bond dissociation enthalpy (kcal/mol) |
| --- | --- | --- | --- |
| H | CNC(=O)NCC(F)(F)F | CN[C]=O + [NH]CC(F)(F)F | 94.7 |
| isopropyl | CC(C)CNC(=O)NCC(F)(F)F | CC(C)CN[C]=O + [NH]CC(F)(F)F | 94.8 |
| phenyl | O=C(NCc1ccccc1)NCC(F)(F)F | O=[C]NCc1ccccc1 + [NH]CC(F)(F)F | 95.2 |
| hydroxymethyl | O=C(NCCO)NCC(F)(F)F | O=[C]NCCO + [NH]CC(F)(F)F | 95.5 |
| methoxycarbonyl | COC(=O)CNC(=O)NCC(F)(F)F | COC(=O)CN[C]=O + [NH]CC(F)(F)F | 95.6 |
| amino | NCNC(=O)NCC(F)(F)F | NCN[C]=O + [NH]CC(F)(F)F | 95.6 |
| acetyl | CC(=O)CNC(=O)NCC(F)(F)F | CC(=O)CN[C]=O + [NH]CC(F)(F)F | 95.8 |
| carboxy | O=C(O)CNC(=O)NCC(F)(F)F | O=[C]NCC(=O)O + [NH]CC(F)(F)F | 95.8 |
| carbamoyl | NC(=O)CNC(=O)NCC(F)(F)F | NC(=O)CN[C]=O + [NH]CC(F)(F)F | 96.0 |
| methoxy | COCNC(=O)NCC(F)(F)F | COCN[C]=O + [NH]CC(F)(F)F | 96.2 |
| benzyl | O=C(NCCc1ccccc1)NCC(F)(F)F | O=[C]NCCc1ccccc1 + [NH]CC(F)(F)F | 96.2 |
| fluoro | O=C(NCF)NCC(F)(F)F | O=[C]NCF + [NH]CC(F)(F)F | 96.4 |
| cyano | N#CCNC(=O)NCC(F)(F)F | N#CCN[C]=O + [NH]CC(F)(F)F | 96.5 |
| acetoxy | CC(=O)OCNC(=O)NCC(F)(F)F | CC(=O)OCN[C]=O + [NH]CC(F)(F)F | 96.5 |
| mercapto | O=C(NCS)NCC(F)(F)F | O=[C]NCS + [NH]CC(F)(F)F | 96.6 |
| chloro | O=C(NCCl)NCC(F)(F)F | O=[C]NCCl + [NH]CC(F)(F)F | 96.8 |
| bromo | O=C(NCBr)NCC(F)(F)F | O=[C]NCBr + [NH]CC(F)(F)F | 97.0 |
| acetamido | CC(=O)NCNC(=O)NCC(F)(F)F | CC(=O)NCN[C]=O + [NH]CC(F)(F)F | 97.0 |
| methylsulfonyl | CS(=O)(=O)CNC(=O)NCC(F)(F)F | CS(=O)(=O)CN[C]=O + [NH]CC(F)(F)F | 97.6 |
| nitro | O=C(NC[N+](=O)[O-])NCC(F)(F)F | O=[C]NC[N+](=O)[O-] + [NH]CC(F)(F)F | 98.4 |